Computed bond lengths and angles (gas phase, atoms numbered as in the SMILES, hydrogens last)

C[C@@H](CN)[C@H]1CCCC[C@H]1C(C)(C)C:

bond: length (Å)
- C1-C2: 1.527
- C2-C3: 1.532
- C3-N4: 1.463
- C2-C5: 1.546
- C5-C6: 1.541
- C6-C7: 1.527
- C7-C8: 1.522
- C8-C9: 1.525
- C9-C10: 1.533
- C10-C11: 1.555
- C11-C12: 1.531
- C11-C13: 1.534
- C11-C14: 1.531
- C10-C5: 1.552
- C1-H15: 1.086
- C1-H16: 1.092
- C1-H17: 1.089
- C2-H18: 1.091
- C3-H19: 1.097
- C3-H20: 1.091
- N4-H21: 1.011
- N4-H22: 1.011
- C5-H23: 1.093
- C6-H24: 1.095
- C6-H25: 1.092
- C7-H26: 1.090
- C7-H27: 1.092
- C8-H28: 1.095
- C8-H29: 1.091
- C9-H30: 1.090
- C9-H31: 1.090
- C10-H32: 1.100
- C12-H33: 1.088
- C12-H34: 1.091
- C12-H35: 1.092
- C13-H36: 1.091
- C13-H37: 1.089
- C13-H38: 1.091
- C14-H39: 1.091
- C14-H40: 1.087
- C14-H41: 1.091

angle: value (degrees)
- C1-C2-C3: 107.6
- C1-C2-C5: 118.2
- C3-C2-C5: 111.1
- C2-C3-N4: 112.5
- C2-C5-C6: 114.6
- C2-C5-C10: 119.0
- C6-C5-C10: 108.5
- C5-C6-C7: 115.2
- C6-C7-C8: 110.9
- C7-C8-C9: 111.0
- C8-C9-C10: 111.1
- C9-C10-C11: 113.6
- C9-C10-C5: 112.6
- C11-C10-C5: 117.1

C[C@@H](CN)[C@@H]1N[C@@](F)(CN)CC[C@H]2CC[C@H](NCF)C[C@@H]21:

bond: length (Å)
- C1-C2: 1.524
- C2-C3: 1.533
- C3-N4: 1.462
- C2-C5: 1.544
- C5-N6: 1.465
- N6-C7: 1.390
- C7-F8: 1.468
- C7-C9: 1.523
- C9-N10: 1.458
- C7-C11: 1.521
- C11-C12: 1.523
- C12-C13: 1.532
- C13-C14: 1.532
- C14-C15: 1.522
- C15-C16: 1.520
- C16-N17: 1.464
- N17-C18: 1.404
- C18-F19: 1.414
- C16-C20: 1.519
- C20-C21: 1.531
- C21-C5: 1.545
- C21-C13: 1.533
- C1-H22: 1.089
- C1-H23: 1.091
- C1-H24: 1.089
- C2-H25: 1.089
- C3-H26: 1.093
- C3-H27: 1.092
- N4-H28: 1.011
- N4-H29: 1.013
- C5-H30: 1.097
- N6-H31: 1.007
- C9-H32: 1.093
- C9-H33: 1.090
- N10-H34: 1.009
- N10-H35: 1.011
- C11-H36: 1.089
- C11-H37: 1.092
- C12-H38: 1.094
- C12-H39: 1.093
- C13-H40: 1.098
- C14-H41: 1.092
- C14-H42: 1.096
- C15-H43: 1.091
- C15-H44: 1.094
- C16-H45: 1.098
- N17-H46: 1.011
- C18-H47: 1.086
- C18-H48: 1.087
- C20-H49: 1.088
- C20-H50: 1.095
- C21-H51: 1.098

angle: value (degrees)
- C1-C2-C3: 108.5
- C1-C2-C5: 116.8
- C3-C2-C5: 108.9
- C2-C3-N4: 109.8
- C2-C5-N6: 111.8
- C2-C5-C21: 120.0
- N6-C5-C21: 108.3
- C5-N6-C7: 125.0
- N6-C7-F8: 112.1
- N6-C7-C9: 109.4
- N6-C7-C11: 115.4
- F8-C7-C9: 102.6
- F8-C7-C11: 104.4
- C9-C7-C11: 112.2

C[C@@H](CN)[C@@H]1N[C@](F)(CN)CC[C@H]2CC[C@H](NCF)C[C@@H]21:

bond: length (Å)
- C1-C2: 1.526
- C2-C3: 1.538
- C3-N4: 1.459
- C2-C5: 1.534
- C5-N6: 1.467
- N6-C7: 1.414
- C7-F8: 1.442
- C7-C9: 1.521
- C9-N10: 1.458
- C7-C11: 1.521
- C11-C12: 1.529
- C12-C13: 1.530
- C13-C14: 1.525
- C14-C15: 1.527
- C15-C16: 1.525
- C16-N17: 1.465
- N17-C18: 1.404
- C18-F19: 1.414
- C16-C20: 1.524
- C20-C21: 1.526
- C21-C5: 1.535
- C21-C13: 1.535
- C1-H22: 1.092
- C1-H23: 1.088
- C1-H24: 1.089
- C2-H25: 1.097
- C3-H26: 1.089
- C3-H27: 1.093
- N4-H28: 1.012
- N4-H29: 1.010
- C5-H30: 1.095
- N6-H31: 1.011
- C9-H32: 1.089
- C9-H33: 1.094
- N10-H34: 1.010
- N10-H35: 1.012
- C11-H36: 1.094
- C11-H37: 1.091
- C12-H38: 1.092
- C12-H39: 1.092
- C13-H40: 1.096
- C14-H41: 1.092
- C14-H42: 1.095
- C15-H43: 1.091
- C15-H44: 1.094
- C16-H45: 1.098
- N17-H46: 1.011
- C18-H47: 1.087
- C18-H48: 1.086
- C20-H49: 1.093
- C20-H50: 1.094
- C21-H51: 1.097

angle: value (degrees)
- C1-C2-C3: 109.4
- C1-C2-C5: 110.8
- C3-C2-C5: 110.7
- C2-C3-N4: 116.3
- C2-C5-N6: 111.1
- C2-C5-C21: 114.7
- N6-C5-C21: 110.2
- C5-N6-C7: 116.0
- N6-C7-F8: 110.1
- N6-C7-C9: 109.6
- N6-C7-C11: 115.0
- F8-C7-C9: 104.4
- F8-C7-C11: 105.9
- C9-C7-C11: 111.2

C[C@H](CN)[C@@H]1N[C@@H]2NCSC[C@@H]2[C@](NN)([C@@H](C)c2cccnc2)N1:

bond: length (Å)
- C1-C2: 1.524
- C2-C3: 1.529
- C3-N4: 1.469
- C2-C5: 1.531
- C5-N6: 1.464
- N6-C7: 1.457
- C7-N8: 1.457
- N8-C9: 1.442
- C9-S10: 1.818
- S10-C11: 1.810
- C11-C12: 1.525
- C12-C13: 1.555
- C13-N14: 1.474
- N14-N15: 1.455
- C13-C16: 1.572
- C16-C17: 1.531
- C16-C18: 1.512
- C18:C19: 1.393
- C19:C20: 1.388
- C20:C21: 1.388
- C21:N22: 1.335
- N22:C23: 1.335
- C13-N24: 1.454
- N24-C5: 1.451
- C12-C7: 1.545
- C23:C18: 1.400
- C1-H25: 1.089
- C1-H26: 1.091
- C1-H27: 1.090
- C2-H28: 1.096
- C3-H29: 1.089
- C3-H30: 1.096
- N4-H31: 1.012
- N4-H32: 1.011
- C5-H33: 1.099
- N6-H34: 1.015
- C7-H35: 1.093
- N8-H36: 1.012
- C9-H37: 1.087
- C9-H38: 1.087
- C11-H39: 1.083
- C11-H40: 1.090
- C12-H41: 1.096
- N14-H42: 1.015
- N15-H43: 1.019
- N15-H44: 1.015
- C16-H45: 1.092
- C17-H46: 1.088
- C17-H47: 1.087
- C17-H48: 1.090
- C19-H49: 1.081
- C20-H50: 1.080
- C21-H51: 1.082
- C23-H52: 1.086
- N24-H53: 1.014

angle: value (degrees)
- C1-C2-C3: 112.1
- C1-C2-C5: 111.2
- C3-C2-C5: 114.1
- C2-C3-N4: 112.5
- C2-C5-N6: 109.5
- C2-C5-N24: 111.1
- N6-C5-N24: 111.3
- C5-N6-C7: 112.2
- N6-C7-N8: 107.3
- N6-C7-C12: 108.2
- N8-C7-C12: 116.2
- C7-N8-C9: 115.4
- N8-C9-S10: 114.1
- C9-S10-C11: 95.6

C[C@@H](CN)[C@@H]1c2cccc(O)c2[C@@H](N(C)C)C[C@@H]1F:

bond: length (Å)
- C1-C2: 1.527
- C2-C3: 1.528
- C3-N4: 1.466
- C2-C5: 1.564
- C5-C6: 1.510
- C6:C7: 1.396
- C7:C8: 1.388
- C8:C9: 1.387
- C9:C10: 1.391
- C10-O11: 1.354
- C10:C12: 1.409
- C12-C13: 1.517
- C13-N14: 1.481
- N14-C15: 1.456
- N14-C16: 1.454
- C13-C17: 1.539
- C17-C18: 1.506
- C18-F19: 1.398
- C18-C5: 1.516
- C12:C6: 1.398
- C1-H20: 1.092
- C1-H21: 1.089
- C1-H22: 1.090
- C2-H23: 1.094
- C3-H24: 1.090
- C3-H25: 1.096
- N4-H26: 1.013
- N4-H27: 1.011
- C5-H28: 1.093
- C7-H29: 1.082
- C8-H30: 1.081
- C9-H31: 1.080
- O11-H32: 0.987
- C13-H33: 1.093
- C15-H34: 1.088
- C15-H35: 1.089
- C15-H36: 1.098
- C16-H37: 1.089
- C16-H38: 1.097
- C16-H39: 1.089
- C17-H40: 1.088
- C17-H41: 1.090
- C18-H42: 1.092

angle: value (degrees)
- C1-C2-C3: 109.1
- C1-C2-C5: 109.2
- C3-C2-C5: 115.5
- C2-C3-N4: 112.3
- C2-C5-C6: 115.3
- C2-C5-C18: 113.6
- C6-C5-C18: 108.0
- C5-C6-C7: 118.8
- C5-C6-C12: 121.1
- C7-C6-C12: 120.1
- C6-C7-C8: 120.5
- C7-C8-C9: 120.1
- C8-C9-C10: 119.7
- C9-C10-O11: 118.0

C[C@@H](CN)[C@@H]1c2cccc(O)c2[C@H](N(C)C)C[C@@H]1F:

bond: length (Å)
- C1-C2: 1.528
- C2-C3: 1.538
- C3-N4: 1.458
- C2-C5: 1.547
- C5-C6: 1.515
- C6:C7: 1.394
- C7:C8: 1.389
- C8:C9: 1.387
- C9:C10: 1.391
- C10-O11: 1.353
- C10:C12: 1.407
- C12-C13: 1.518
- C13-N14: 1.477
- N14-C15: 1.457
- N14-C16: 1.455
- C13-C17: 1.535
- C17-C18: 1.509
- C18-F19: 1.394
- C18-C5: 1.522
- C12:C6: 1.401
- C1-H20: 1.086
- C1-H21: 1.091
- C1-H22: 1.090
- C2-H23: 1.095
- C3-H24: 1.089
- C3-H25: 1.092
- N4-H26: 1.011
- N4-H27: 1.011
- C5-H28: 1.094
- C7-H29: 1.082
- C8-H30: 1.081
- C9-H31: 1.080
- O11-H32: 0.985
- C13-H33: 1.097
- C15-H34: 1.097
- C15-H35: 1.089
- C15-H36: 1.088
- C16-H37: 1.097
- C16-H38: 1.088
- C16-H39: 1.089
- C17-H40: 1.090
- C17-H41: 1.089
- C18-H42: 1.093

angle: value (degrees)
- C1-C2-C3: 109.8
- C1-C2-C5: 113.8
- C3-C2-C5: 111.5
- C2-C3-N4: 117.2
- C2-C5-C6: 111.1
- C2-C5-C18: 115.5
- C6-C5-C18: 105.7
- C5-C6-C7: 120.3
- C5-C6-C12: 120.0
- C7-C6-C12: 119.7
- C6-C7-C8: 120.6
- C7-C8-C9: 120.3
- C8-C9-C10: 119.6
- C9-C10-O11: 118.1